Computed geometry (isolated molecules, Å, at the energy minimum)

**CC(=O)C/C=C\C=N/c1ccc(C(F)(F)F)cc1, C13H12F3NO**

Rotational constants (GHz): 1.136, 0.125, 0.119

30
CC(=O)C/C=C\C=N/c1ccc(C(F)(F)F)cc1
H 0.5746 0.6498 0.2546
H 3.5689 -1.9269 -0.4729
H 2.6611 -0.0139 1.1829
O 3.7443 -1.7797 2.5306
C -1.7503 1.3289 -2.0367
H -2.0954 -0.2433 0.9462
C 4.1667 -3.8755 1.4789
C -2.8791 1.7026 0.4796
H -1.3208 1.1643 -3.0144
H -2.5174 3.2741 -2.5005
C -2.9922 2.6912 -0.4903
N -0.9782 -0.8689 -1.3920
H 3.3523 -4.6000 1.4428
C -1.6145 0.3417 -1.0592
F -3.2456 5.0060 -0.8169
C -3.7773 3.9351 -0.2140
H 4.7454 -3.9952 0.5630
H 4.7904 -4.0714 2.3448
C -2.4261 2.5038 -1.7484
C 0.9578 -0.3337 0.0189
C 2.8296 -2.0165 0.3316
C -2.1888 0.5314 0.1980
C 0.1553 -1.1626 -0.8747
H -3.3208 1.8488 1.4544
C 2.1367 -0.7086 0.5395
H 0.5624 -2.1264 -1.1655
H 2.1537 -2.8138 0.0232
F -5.0411 3.8357 -0.6567
F -3.8478 4.2079 1.0935
C 3.5961 -2.4846 1.5597

**CC(=O)C/C=C\C=N\c1ccc(C(F)(F)F)cc1, C13H12F3NO**

Rotational constants (GHz): 0.986, 0.150, 0.136

30
CC(=O)C/C=C\C=N\c1ccc(C(F)(F)F)cc1
H -3.1458 -1.5971 -0.3773
C 0.8282 -1.4897 -0.2315
F 5.6399 -1.6659 -1.3066
H -4.5684 0.3300 -0.5360
F 5.5984 -2.1379 0.7889
F 5.5660 -0.0824 0.1537
C -2.4766 2.3501 0.6683
H -4.3157 2.0691 1.7234
C 3.6044 -1.3440 -0.1781
C 1.5961 -2.5179 -0.7829
C 5.1005 -1.3013 -0.1354
H 3.5720 -3.2241 -1.2158
H 0.8713 0.3742 0.8434
C -2.7087 -0.6135 -0.4854
C -3.4960 0.4696 -0.5803
C -1.2568 -0.5619 -0.4946
O -1.2941 2.3217 0.9273
H -0.7746 0.3995 -0.6769
H -3.0577 2.9469 2.6370
C 2.9780 -2.4387 -0.7708
C 2.8489 -0.3348 0.4045
H -2.1725 1.9665 -1.3996
N -0.5730 -1.6229 -0.2768
H 3.3393 0.5036 0.8764
H -3.8018 2.5389 -1.0158
C -3.5106 2.8018 1.6618
H 1.0902 -3.3626 -1.2274
H -3.9502 3.7390 1.3178
C 1.4614 -0.4039 0.3778
C -2.9921 1.8877 -0.6891

**N[C@H](S)C(=O)OCS, C3H7NO2S2**

Rotational constants (GHz): 2.316, 0.841, 0.752

15
N[C@H](S)C(=O)OCS
O 1.5100 -1.0110 -0.1860
S 0.0278 1.4886 -2.0353
N 0.4260 2.1760 0.6590
S -1.3035 -2.6843 -0.5202
H -0.0738 -2.8456 -1.0202
H -1.6234 -1.6910 1.5915
H -0.5413 2.0007 0.8959
H -1.1743 1.0714 -1.6181
C 0.8498 1.2991 -0.3961
C 0.6979 -0.1480 0.0101
H 0.0819 -2.1761 1.3728
H 0.5051 3.1394 0.3640
C -0.7851 -1.7225 0.9050
H 1.9023 1.4583 -0.6147
O -0.4996 -0.3551 0.5923

**CCCOC(=O)[C@H](N)C(=O)OC, C7H13NO4**

Rotational constants (GHz): 1.074, 0.738, 0.488

25
CCCOC(=O)[C@H](N)C(=O)OC
O 0.9810 -0.2124 0.0479
H -1.0912 -1.1661 3.2353
C 1.8343 -0.9479 -0.8531
H -3.3446 1.8773 0.6294
O -2.2040 -0.3548 1.3055
O 1.5113 -1.6511 1.6928
C 1.7231 -0.2951 -2.2093
H -0.0331 -1.3835 -2.8547
H 1.4986 -1.9846 -0.8731
H -2.2913 2.9174 -0.3723
C 0.9073 -0.6927 1.2904
C -0.0243 0.1523 2.1641
H -0.3832 0.1860 -2.1351
C -1.2992 0.4350 1.3922
C 0.3122 -0.3522 -2.7765
H -2.5249 1.1942 -0.7854
H 2.4191 -0.8070 -2.8761
N -0.3647 -0.4828 3.4154
H 0.4868 1.1005 2.3375
H 0.2727 0.0921 -3.7692
O -1.2904 1.6393 0.8218
H 0.4403 -0.9984 3.7491
H 2.0590 0.7399 -2.1321
C -2.4459 1.9195 0.0204
H 2.8510 -0.9247 -0.4648

**CC[C@H]1C[C@H]2C[C@H](Cl)CC[C@]2(NC(=O)Nc2ccoc2)N1, C15H22ClN3O2**

Rotational constants (GHz): 0.347, 0.225, 0.175

43
CC[C@H]1C[C@H]2C[C@H](Cl)CC[C@]2(NC(=O)Nc2ccoc2)N1
C 2.9121 -1.6380 0.8480
H -0.4871 -0.8441 -3.3153
C 0.5351 -2.5481 0.5707
H 0.7251 1.1676 -1.4727
H 0.8185 -3.3401 -0.1221
C -0.9866 2.0392 2.0827
C -0.4712 2.9614 1.1071
H 3.6479 -1.3476 1.5934
H -0.5962 2.0635 4.2812
H -1.6530 -1.6289 -1.0197
H 2.3231 0.3972 0.5768
H 1.7660 -1.6906 -1.5759
C 0.2962 3.8365 1.7988
C -0.5244 -0.4141 -2.3104
H 0.3002 0.6169 0.7206
H 1.3468 -1.5071 2.2715
O -2.2906 -1.1306 1.0793
H 3.4709 -0.1658 -0.6247
C 0.2040 -1.3089 -0.2460
C -2.9982 0.0458 -2.6931
N -1.8466 0.9578 1.8405
C 0.8541 0.1950 -1.9565
H -3.3403 -0.7077 -1.9837
H -3.7583 0.8247 -2.7305
H -1.3734 1.4281 -2.9740
H -0.3416 -2.8780 1.1265
C -0.4835 2.4376 3.2806
O 0.2888 3.5417 3.1246
Cl 3.7476 -2.9141 -0.1213
N -0.2419 -0.2272 0.6631
C 2.5830 -0.4537 -0.0621
N -0.7013 -1.5244 -1.3463
C 1.4450 -0.8262 -0.9914
C -1.6466 0.6191 -2.2901
H 0.8759 4.6938 1.5120
H -2.9425 -0.4189 -3.6779
H 1.9822 -3.1331 2.0709
H -1.7126 1.0559 -1.2898
H -2.7197 0.8941 2.3325
C 1.6850 -2.2357 1.5299
H 1.4745 0.3478 -2.8377
H -0.6709 2.9667 0.0495
C -1.4953 -0.2073 1.1810